Deprotonation enthalpies (computed, gas phase, 298.15 K, ±0.02 eV)

**CN(C)COC(=O)CS**

{"ion_formed": "CN(C)COC(=O)C[S-]", "atom": "S", "deprotonation_enthalpy_ev": 14.863}
{"ion_formed": "CN(C)COC(=O)[CH-]S", "atom": "C", "deprotonation_enthalpy_ev": 15.545}

**CN(C)COC(=O)CS(C)(=O)=O**

{"ion_formed": "CN(C)COC(=O)[CH-]S(C)(=O)=O", "atom": "C", "deprotonation_enthalpy_ev": 14.795}
{"ion_formed": "[CH2-]S(=O)(=O)CC(=O)OCN(C)C", "atom": "C", "deprotonation_enthalpy_ev": 15.606}

**CN(C)COC(=O)C[N+](=O)[O-]**

{"ion_formed": "CN(C)COC(=O)[CH-][N+](=O)[O-]", "atom": "C", "deprotonation_enthalpy_ev": 14.586}

**COC(=O)CC(=O)OCC(=O)O**

{"ion_formed": "COC(=O)[CH-]C(=O)OCC(=O)O", "atom": "C", "deprotonation_enthalpy_ev": 14.300}
{"ion_formed": "COC(=O)CC(=O)OCC(=O)[O-]", "atom": "O", "deprotonation_enthalpy_ev": 14.496}
{"ion_formed": "COC(=O)CC(=O)O[CH-]C(=O)O", "atom": "C", "deprotonation_enthalpy_ev": 15.655}

**COC(=O)CC(=O)OCC(C)(C)C**

{"ion_formed": "COC(=O)[CH-]C(=O)OCC(C)(C)C", "atom": "C", "deprotonation_enthalpy_ev": 15.001}

**COC(=O)CC(=O)OCC(C)C**

{"ion_formed": "COC(=O)[CH-]C(=O)OCC(C)C", "atom": "C", "deprotonation_enthalpy_ev": 15.037}

**COC(=O)CC(=O)OCC(N)=O**

{"ion_formed": "COC(=O)[CH-]C(=O)OCC(N)=O", "atom": "C", "deprotonation_enthalpy_ev": 14.535}
{"ion_formed": "COC(=O)CC(=O)OCC([NH-])=O", "atom": "N", "deprotonation_enthalpy_ev": 15.344}
{"ion_formed": "COC(=O)CC(=O)O[CH-]C(N)=O", "atom": "C", "deprotonation_enthalpy_ev": 16.021}

**COC(=O)CC(=O)OCC1CC1**

{"ion_formed": "COC(=O)[CH-]C(=O)OCC1CC1", "atom": "C", "deprotonation_enthalpy_ev": 15.050}

**COC(=O)CC(=O)OCCl**

{"ion_formed": "COC(=O)[CH-]C(=O)OCCl", "atom": "C", "deprotonation_enthalpy_ev": 14.650}

**COC(=O)CC(=O)OCF**

{"ion_formed": "COC(=O)[CH-]C(=O)OCF", "atom": "C", "deprotonation_enthalpy_ev": 14.734}

**COC(=O)CC(=O)OCO**

{"ion_formed": "COC(=O)[CH-]C(=O)OCO", "atom": "C", "deprotonation_enthalpy_ev": 14.779}

**COC(=O)CC(=O)OCOC(C)=O**

{"ion_formed": "COC(=O)[CH-]C(=O)OCOC(C)=O", "atom": "C", "deprotonation_enthalpy_ev": 14.791}
{"ion_formed": "[CH2-]C(=O)OCOC(=O)CC(=O)OC", "atom": "C", "deprotonation_enthalpy_ev": 15.531}